# Reaction energies (computed, isolated molecules, 298.15 K, ±0.7 kcal/mol)

| reaction | ΔH (kcal/mol) |
| --- | --- |
| COCNC(=O)NCBr + ClCl (chlorine) ⇌ COCNC(=O)NC(Cl)Br + Cl (hydrogen chloride) | -25.8 |
| COCNC(=O)NCBr + Cl (hydrogen chloride) ⇌ COCNC(=O)NCCl + Br (hydrogen bromide) | 2.2 |
| COCNC(=O)NCBr + N (ammonia) ⇌ COCNC(=O)NCN + Br (hydrogen bromide) | 1.6 |
| COCNC(=O)NCBr + O (water) ⇌ COCN + O=C(O)NCBr | 3.2 |
| OCc1ccc2cc(C(F)(F)F)oc2c1 + ClCl (chlorine) ⇌ OC(Cl)c1ccc2cc(C(F)(F)F)oc2c1 + Cl (hydrogen chloride) | -32.8 |
| OCc1ccc2cc(C(F)(F)F)oc2c1 + ClCl (chlorine) ⇌ OCc1ccc2c(Cl)c(C(F)(F)F)oc2c1 + Cl (hydrogen chloride) | -23.3 |
| OCc1ccc2cc(C(F)(F)F)oc2c1 + C (methane) ⇌ Cc1cc2ccc(CO)cc2o1 + FC(F)F (fluoroform) | -0.7 |
| OCc1ccc2cc(C(F)(F)F)oc2c1 ⇌ O=Cc1ccc2cc(C(F)(F)F)oc2c1 + [H][H] (hydrogen) | 14.0 |